## Bonds broken and formed, calculated (gas phase, 298.15 K, bond dissociation enthalpies in kcal/mol, ±0.6 kcal/mol)

CC(C)c1cccnc1C#N + OO (hydrogen peroxide) → CC(C)c1cccnc1O + N#CO: ΔH -55.2 kcal/mol
  broken: C-C in CC(C)c1cccnc1C#N 125.9, O-O in OO (hydrogen peroxide) 50.1
  formed: C-O in CC(C)c1cccnc1O 113.6, C-O in N#CO 117.6